Enthalpies of homolysis (computed, gas phase, 298.15 K, some bonds left out, ±0.02 eV)

**NCCC(O)CF**

bond,radicals formed,enthalpy of homolysis (eV)
C-F,[CH2]C(O)CCN + fluorine atom ([F]),4.934
O-H,NCCC([O])CF + hydrogen atom ([H]),4.747
C-H,NC[CH]C(O)CF + hydrogen atom ([H]),4.387
C-H,NCCC(O)[CH]F + hydrogen atom ([H]),4.373
N-H,[NH]CCC(O)CF + hydrogen atom ([H]),4.357
C-O,NCC[CH]CF + hydroxyl radical ([OH]),4.282
C-H,N[CH]CC(O)CF + hydrogen atom ([H]),4.107
C-H,NCC[C](O)CF + hydrogen atom ([H]),4.005
C-C,[CH2]CN + O[CH]CF,3.886
C-N,amino radical ([NH2]) + [CH2]CC(O)CF,3.824
C-C,NCC[CH]O + [CH2]F,3.785
C-C,[CH2]N + [CH2]C(O)CF,3.707

**NCCC(O)CN**

bond,radicals formed,enthalpy of homolysis (eV)
O-H,NCCC([O])CN + hydrogen atom ([H]),4.708
C-H,NC[CH]C(O)CN + hydrogen atom ([H]),4.383
N-H,[NH]CCC(O)CN + hydrogen atom ([H]),4.357
N-H,[NH]CC(O)CCN + hydrogen atom ([H]),4.339
C-O,NC[CH]CCN + hydroxyl radical ([OH]),4.330
C-H,NCC[C](O)CN + hydrogen atom ([H]),4.028
C-H,N[CH]C(O)CCN + hydrogen atom ([H]),4.001
C-H,N[CH]CC(O)CN + hydrogen atom ([H]),3.972
C-N,[CH2]C(O)CCN + amino radical ([NH2]),3.794
C-C,[CH2]CN + NC[CH]O,3.788
C-N,amino radical ([NH2]) + [CH2]CC(O)CN,3.769
C-C,[CH2]N + [CH2]C(O)CN,3.662
C-C,NCC[CH]O + [CH2]N,3.414

**NCCC(O)COO**

bond,radicals formed,enthalpy of homolysis (eV)
O-H,NCCC([O])COO + hydrogen atom ([H]),4.548
N-H,[NH]CCC(O)COO + hydrogen atom ([H]),4.355
C-H,NC[CH]C(O)COO + hydrogen atom ([H]),4.307
C-O,NCC[CH]COO + hydroxyl radical ([OH]),4.073
C-H,NCC[C](O)COO + hydrogen atom ([H]),4.006
C-H,N[CH]CC(O)COO + hydrogen atom ([H]),4.002
C-C,[CH2]CN + O[CH]COO,3.846
C-N,amino radical ([NH2]) + [CH2]CC(O)COO,3.788
O-H,NCCC(O)CO[O] + hydrogen atom ([H]),3.700
C-C,[CH2]N + [CH2]C(O)COO,3.678
C-O,[CH2]C(O)CCN + [O]O,3.081
O-O,NCCC(O)C[O] + hydroxyl radical ([OH]),1.881

**NCCC(O)CS**

bond,radicals formed,enthalpy of homolysis (eV)
O-H,NCCC([O])CS + hydrogen atom ([H]),4.753
C-H,NC[CH]C(O)CS + hydrogen atom ([H]),4.377
N-H,[NH]CCC(O)CS + hydrogen atom ([H]),4.366
C-O,NCC[CH]CS + hydroxyl radical ([OH]),4.274
C-H,NCCC(O)[CH]S + hydrogen atom ([H]),4.075
C-H,N[CH]CC(O)CS + hydrogen atom ([H]),4.049
C-H,NCC[C](O)CS + hydrogen atom ([H]),3.917
C-C,[CH2]CN + O[CH]CS,3.837
C-N,amino radical ([NH2]) + [CH2]CC(O)CS,3.801
S-H,NCCC(O)C[S] + hydrogen atom ([H]),3.777
C-C,[CH2]N + [CH2]C(O)CS,3.700
C-C,NCC[CH]O + [CH2]S,3.462
C-S,[CH2]C(O)CCN + sulfanyl radical ([SH]),3.321

**NCCC(O)C[N+](=O)[O-]**

bond,radicals formed,enthalpy of homolysis (eV)
O-H,NCCC([O])C[N+](=O)[O-] + hydrogen atom ([H]),4.732
C-H,NC[CH]C(O)C[N+](=O)[O-] + hydrogen atom ([H]),4.399
N-H,[NH]CCC(O)C[N+](=O)[O-] + hydrogen atom ([H]),4.367
C-O,NCC[CH]C[N+](=O)[O-] + hydroxyl radical ([OH]),4.250
C-H,NCCC(O)[CH][N+](=O)[O-] + hydrogen atom ([H]),4.233
C-H,N[CH]CC(O)C[N+](=O)[O-] + hydrogen atom ([H]),4.051
C-H,NCC[C](O)C[N+](=O)[O-] + hydrogen atom ([H]),3.935
C-C,[CH2]CN + O=[N+]([O-])C[CH]O,3.843
C-N,amino radical ([NH2]) + [CH2]CC(O)C[N+](=O)[O-],3.832
C-C,NCC[CH]O + [CH2][N+](=O)[O-],3.743
C-C,[CH2]N + [CH2]C(O)C[N+](=O)[O-],3.720
C-N,[CH2]C(O)CCN + O=[N+][O-],2.732

**O=C(CC(O)CC1CC1)OO**

bond,radicals formed,enthalpy of homolysis (eV)
C-H,O=C(CC(O)CC1[CH]C1)OO + hydrogen atom ([H]),4.720
O-H,[O]C(CC(=O)OO)CC1CC1 + hydrogen atom ([H]),4.659
C-H,O=C(CC(O)C[C]1CC1)OO + hydrogen atom ([H]),4.613
C-C,[CH2]C(O)CC(=O)OO + [CH]1CC1,4.323
C-H,O=C(CC(O)[CH]C1CC1)OO + hydrogen atom ([H]),4.263
O-H,[O]OC(=O)CC(O)CC1CC1 + hydrogen atom ([H]),4.228
C-O,O=C(C[CH]CC1CC1)OO + hydroxyl radical ([OH]),4.205
C-H,O=C([CH]C(O)CC1CC1)OO + hydrogen atom ([H]),4.185
C-H,O=C(C[C](O)CC1CC1)OO + hydrogen atom ([H]),4.069
C-C,[CH2]C(=O)OO + O[CH]CC1CC1,3.651
C-C,O=C(C[CH]O)OO + [CH2]C1CC1,3.645
C-O,O=[C]CC(O)CC1CC1 + [O]O,3.588
O-O,[O]C(=O)CC(O)CC1CC1 + hydroxyl radical ([OH]),2.024

**O=C(CC(O)CCl)OO**

bond,radicals formed,enthalpy of homolysis (eV)
O-H,[O]C(CCl)CC(=O)OO + hydrogen atom ([H]),4.741
C-H,O=C(CC(O)[CH]Cl)OO + hydrogen atom ([H]),4.296
O-H,[O]OC(=O)CC(O)CCl + hydrogen atom ([H]),4.233
C-H,O=C([CH]C(O)CCl)OO + hydrogen atom ([H]),4.180
C-O,O=C(C[CH]CCl)OO + hydroxyl radical ([OH]),4.178
C-H,O=C(C[C](O)CCl)OO + hydrogen atom ([H]),4.119
C-Cl,[CH2]C(O)CC(=O)OO + chlorine atom ([Cl]),3.700
C-C,O=C(C[CH]O)OO + [CH2]Cl,3.698
C-O,O=[C]CC(O)CCl + [O]O,3.603
C-C,[CH2]C(=O)OO + O[CH]CCl,3.579
O-O,[O]C(=O)CC(O)CCl + hydroxyl radical ([OH]),2.044

**O=C(CC(O)CF)OO**

bond,radicals formed,enthalpy of homolysis (eV)
C-F,[CH2]C(O)CC(=O)OO + fluorine atom ([F]),4.871
O-H,[O]C(CF)CC(=O)OO + hydrogen atom ([H]),4.720
C-H,O=C(CC(O)[CH]F)OO + hydrogen atom ([H]),4.410
C-H,O=C([CH]C(O)CF)OO + hydrogen atom ([H]),4.208
O-H,[O]OC(=O)CC(O)CF + hydrogen atom ([H]),4.203
C-O,O=C(C[CH]CF)OO + hydroxyl radical ([OH]),4.199
C-H,O=C(C[C](O)CF)OO + hydrogen atom ([H]),4.025
C-C,O=C(C[CH]O)OO + [CH2]F,3.792
C-C,[CH2]C(=O)OO + O[CH]CF,3.594
C-O,O=[C]CC(O)CF + [O]O,3.573
O-O,[O]C(=O)CC(O)CF + hydroxyl radical ([OH]),2.014